Enthalpies of isomers of C14H24N2O3Si, computed (isolated molecules, 298.15 K, ±0.013 eV)

isomer: relative enthalpy (eV)
- CO[C@@H]1[C@H](Oc2ncc([Si](C)(C)C)[nH]2)O[C@@H]2CCC[C@@H]12: 0.656
- CO[C@@H]1[C@@H](Oc2ncc([Si](C)(C)C)[nH]2)O[C@@H]2CCC[C@@H]12: 0.575
- CO[C@@H]1[C@@H](Oc2ncc([Si](C)(C)C)[nH]2)O[C@H]2CCC[C@H]12: 0.567
- CO[C@@H]1[C@@H](Oc2ncc([Si](C)(C)C)[nH]2)O[C@@H]2CCC[C@H]12: 0.000